A molecule relaxed and distorted: calculated positions (Å); atoms in the order of the SMILES, hydrogens last

C=C[C@@H](CC(=O)O)N/C=C/CN:

0.27 eV higher:
atom	x (Å)	y (Å)	z (Å)
C1	0.48	1.49	1.86
C2	-0.54	1.26	0.96
C3	-0.89	-0.21	0.64
C4	-2.31	-0.54	1.07
C5	-3.37	0.28	0.39
O6	-3.22	0.97	-0.59
O7	-4.57	0.14	0.99
N8	-0.73	-0.49	-0.78
C9	0.54	-0.61	-1.33
C10	1.70	-0.80	-0.68
C11	2.98	-0.99	-1.41
N12	3.96	0.02	-1.00
H13	1.06	0.72	2.35
H14	0.74	2.52	2.09
H15	-1.05	1.99	0.51
H16	-0.23	-0.90	1.17
H17	-2.42	-0.40	2.15
H18	-2.53	-1.59	0.85
H19	-5.20	0.66	0.48
H20	-1.37	0.05	-1.35
H21	0.54	-0.59	-2.41
H22	1.75	-0.79	0.40
H23	2.79	-1.00	-2.49
H24	3.42	-1.96	-1.16
H25	4.83	-0.10	-1.49
H26	3.61	0.94	-1.24

Relaxed:
atom	x (Å)	y (Å)	z (Å)
C1	0.48	1.49	1.86
C2	-0.49	1.20	1.00
C3	-0.89	-0.21	0.64
C4	-2.31	-0.54	1.07
C5	-3.37	0.28	0.39
O6	-3.22	0.97	-0.59
O7	-4.57	0.14	0.99
N8	-0.73	-0.49	-0.78
C9	0.54	-0.61	-1.33
C10	1.70	-0.80	-0.68
C11	2.98	-0.99	-1.41
N12	3.96	0.02	-1.00
H13	1.06	0.72	2.35
H14	0.74	2.52	2.09
H15	-1.05	1.99	0.51
H16	-0.23	-0.90	1.17
H17	-2.42	-0.40	2.15
H18	-2.53	-1.59	0.85
H19	-5.20	0.66	0.48
H20	-1.37	0.05	-1.35
H21	0.54	-0.59	-2.41
H22	1.75	-0.79	0.40
H23	2.79	-1.00	-2.49
H24	3.42	-1.96	-1.16
H25	4.83	-0.10	-1.49
H26	3.61	0.94	-1.24